**Computed enthalpies of homolysis (isolated molecules, 298.15 K, some bonds left out, ±0.03 eV)**

COc1c(F)ccc(C(C)(C)C)c1C(F)(F)F:

bond	radicals formed	enthalpy of homolysis (eV)
C-O	[CH3] (methyl radical) + CC(C)(C)c1ccc(F)c([O])c1C(F)(F)F	2.743
C-C	COc1c(F)ccc([C](C)C)c1C(F)(F)F + [CH3] (methyl radical)	3.108
C-C	COc1c(C(F)(F)F)[c]ccc1F + C[C](C)C (tert-butyl radical)	3.805
C-C	COc1[c]c(C(C)(C)C)ccc1F + F[C](F)F	4.054
C-O	C[O] (methoxy radical) + CC(C)(C)c1ccc(F)[c]c1C(F)(F)F	4.126
C-H	[CH2]Oc1c(F)ccc(C(C)(C)C)c1C(F)(F)F + [H] (hydrogen atom)	4.276
C-H	[CH2]C(C)(C)c1ccc(F)c(OC)c1C(F)(F)F + [H] (hydrogen atom)	4.333
C-H	COc1c(F)c[c]c(C(C)(C)C)c1C(F)(F)F + [H] (hydrogen atom)	4.759
C-H	COc1c(F)[c]cc(C(C)(C)C)c1C(F)(F)F + [H] (hydrogen atom)	4.976
C-F	COc1c(F)ccc(C(C)(C)C)c1[C](F)F + [F] (fluorine atom)	5.026
C-F	COc1[c]ccc(C(C)(C)C)c1C(F)(F)F + [F] (fluorine atom)	5.310

COc1c(F)ccn1C#N:

bond	radicals formed	enthalpy of homolysis (eV)
C-O	[CH3] (methyl radical) + N#Cn1ccc(F)c1[O]	1.953
C-N	COC1=C(F)C=C[N]1 + [C]#N	3.600
C-H	[CH2]Oc1c(F)ccn1C#N + [H] (hydrogen atom)	4.307
C-O	C[O] (methoxy radical) + N#Cn1[c]c(F)cc1	4.670
C-H	COc1c(F)[c]cn1C#N + [H] (hydrogen atom)	5.258
C-F	COc1[c]ccn1C#N + [F] (fluorine atom)	5.414

COc1c(F)nnc([N+](=O)[O-])c1OC(CO)C(=O)O:

bond	radicals formed	enthalpy of homolysis (eV)
C-O	COc1c(F)nnc([N+](=O)[O-])c1[O] + O=C(O)[CH]CO	2.784
C-O	[CH3] (methyl radical) + [O]c1c(F)nnc([N+](=O)[O-])c1OC(CO)C(=O)O	2.813
C-C	COc1c(F)nnc([N+](=O)[O-])c1O[CH]C(=O)O + [CH2]O	3.567
C-C	COc1c(F)nnc([N+](=O)[O-])c1O[CH]CO + O=[C]O	3.967
C-H	COc1c(F)nnc([N+](=O)[O-])c1O[C](CO)C(=O)O + [H] (hydrogen atom)	4.061
C-H	COc1c(F)nnc([N+](=O)[O-])c1OC([CH]O)C(=O)O + [H] (hydrogen atom)	4.129
C-O	[CH2]C(Oc1c([N+](=O)[O-])nnc(F)c1OC)C(=O)O + [OH] (hydroxyl radical)	4.232
C-O	COc1[c]c([N+](=O)[O-])nnc1F + [O]C(CO)C(=O)O	4.251
C-O	C[O] (methoxy radical) + O=C(O)C(CO)Oc1[c]c(F)nnc1[N+](=O)[O-]	4.349
C-H	[CH2]Oc1c(F)nnc([N+](=O)[O-])c1OC(CO)C(=O)O + [H] (hydrogen atom)	4.375
C-O	COc1c(F)nnc([N+](=O)[O-])c1OC([C]=O)CO + [OH] (hydroxyl radical)	4.748
O-H	COc1c(F)nnc([N+](=O)[O-])c1OC(C[O])C(=O)O + [H] (hydrogen atom)	4.766
O-H	COc1c(F)nnc([N+](=O)[O-])c1OC(CO)C([O])=O + [H] (hydrogen atom)	4.817
C-F	COc1[c]nnc([N+](=O)[O-])c1OC(CO)C(=O)O + [F] (fluorine atom)	5.253

COc1c(F)nnc([N+](=O)[O-])c1OC1C(Cl)CCSCC1C(=O)O:

bond	radicals formed	enthalpy of homolysis (eV)
C-O	[CH3] (methyl radical) + [O]c1c(F)nnc([N+](=O)[O-])c1OC1C(Cl)CCSCC1C(=O)O	2.847
C-O	COc1c(F)nnc([N+](=O)[O-])c1[O] + O=C(O)C1[CH]C(Cl)CCSC1	3.024
C-Cl	COc1c(F)nnc([N+](=O)[O-])c1OC1[CH]CCSCC1C(=O)O + [Cl] (chlorine atom)	3.529
C-C	COc1c(F)nnc([N+](=O)[O-])c1OC1[CH]CSCCC1Cl + O=[C]O	3.880
C-H	COc1c(F)nnc([N+](=O)[O-])c1OC1[C](C(=O)O)CSCCC1Cl + [H] (hydrogen atom)	3.905
C-H	COc1c(F)nnc([N+](=O)[O-])c1OC1C(Cl)C[CH]SCC1C(=O)O + [H] (hydrogen atom)	3.998
C-H	COc1c(F)nnc([N+](=O)[O-])c1OC1C(Cl)CCS[CH]C1C(=O)O + [H] (hydrogen atom)	4.042
C-H	COc1c(F)nnc([N+](=O)[O-])c1O[C]1C(Cl)CCSCC1C(=O)O + [H] (hydrogen atom)	4.124
C-H	COc1c(F)nnc([N+](=O)[O-])c1OC1[C](Cl)CCSCC1C(=O)O + [H] (hydrogen atom)	4.167
C-O	COc1[c]c([N+](=O)[O-])nnc1F + [O]C1C(Cl)CCSCC1C(=O)O	4.187
C-H	COc1c(F)nnc([N+](=O)[O-])c1OC1C(Cl)[CH]CSCC1C(=O)O + [H] (hydrogen atom)	4.190
C-O	C[O] (methoxy radical) + O=C(O)C1CSCCC(Cl)C1Oc1[c]c(F)nnc1[N+](=O)[O-]	4.306
C-H	[CH2]Oc1c(F)nnc([N+](=O)[O-])c1OC1C(Cl)CCSCC1C(=O)O + [H] (hydrogen atom)	4.349
C-O	COc1c(F)nnc([N+](=O)[O-])c1OC1C(Cl)CCSCC1[C]=O + [OH] (hydroxyl radical)	4.806
O-H	COc1c(F)nnc([N+](=O)[O-])c1OC1C(Cl)CCSCC1C([O])=O + [H] (hydrogen atom)	4.855
C-F	COc1[c]nnc([N+](=O)[O-])c1OC1C(Cl)CCSCC1C(=O)O + [F] (fluorine atom)	5.211

COc1c(N)c(C#CC(N)=O)cc(N)c1F:

bond	radicals formed	enthalpy of homolysis (eV)
C-O	[CH3] (methyl radical) + NC(=O)C#Cc1cc(N)c(F)c([O])c1N	2.260
N-H	COc1c(N)c(C#CC(N)=O)cc([NH])c1F + [H] (hydrogen atom)	3.747
N-H	COc1c([NH])c(C#CC(N)=O)cc(N)c1F + [H] (hydrogen atom)	3.830
C-N	COc1c(N)c(C#C[C]=O)cc(N)c1F + [NH2] (amino radical)	4.166
C-H	[CH2]Oc1c(N)c(C#CC(N)=O)cc(N)c1F + [H] (hydrogen atom)	4.269
C-O	C[O] (methoxy radical) + NC(=O)C#Cc1cc(N)c(F)[c]c1N	4.392
C-N	COc1c(F)[c]cc(C#CC(N)=O)c1N + [NH2] (amino radical)	4.541
C-N	COc1[c]c(C#CC(N)=O)cc(N)c1F + [NH2] (amino radical)	4.626
C-C	[C]#Cc1cc(N)c(F)c(OC)c1N + N[C]=O	4.663
N-H	COc1c(N)c(C#CC([NH])=O)cc(N)c1F + [H] (hydrogen atom)	4.878
C-H	COc1c(N)c(C#CC(N)=O)[c]c(N)c1F + [H] (hydrogen atom)	4.984
C-F	COc1[c]c(N)cc(C#CC(N)=O)c1N + [F] (fluorine atom)	5.324
C-C	COc1c(N)[c]cc(N)c1F + [C]#CC(N)=O	6.242

COc1c(NC(=O)c2ncno2)cccc1C(=O)O:

bond	radicals formed	enthalpy of homolysis (eV)
C-O	[CH3] (methyl radical) + [O]c1c(NC(=O)c2ncno2)cccc1C(=O)O	2.366
C-N	COc1c([NH])cccc1C(=O)O + O=[C]c1ncno1	3.937
C-H	[CH2]Oc1c(NC(=O)c2ncno2)cccc1C(=O)O + [H] (hydrogen atom)	4.282
C-O	C[O] (methoxy radical) + O=C(O)c1[c]c(NC(=O)c2ncno2)ccc1	4.325
N-H	COc1c([N]C(=O)c2ncno2)cccc1C(=O)O + [H] (hydrogen atom)	4.390
C-C	COc1[c]cccc1NC(=O)c1ncno1 + O=[C]O	4.405
C-C	COc1c(N[C]=O)cccc1C(=O)O + [c]1ncno1	4.615
C-O	COc1c([C]=O)cccc1NC(=O)c1ncno1 + [OH] (hydroxyl radical)	4.679
O-H	COc1c(NC(=O)c2ncno2)cccc1C([O])=O + [H] (hydrogen atom)	4.716
C-N	COc1[c]cccc1C(=O)O + [NH]C(=O)c1ncno1	4.922
C-H	COc1c(NC(=O)c2ncno2)c[c]cc1C(=O)O + [H] (hydrogen atom)	4.928
C-H	COc1c(NC(=O)c2ncno2)[c]ccc1C(=O)O + [H] (hydrogen atom)	4.938
C-H	COc1c(C(=O)O)[c]ccc1NC(=O)c1ncno1 + [H] (hydrogen atom)	4.945
C-H	COc1c(NC(=O)c2n[c]no2)cccc1C(=O)O + [H] (hydrogen atom)	5.181